Computed reaction enthalpies from bond strengths (isolated molecules, 298.15 K, bond dissociation enthalpies in kJ/mol, ±3 kJ/mol)

OC(=COc1ccccc1)C1CC1 + chlorine (ClCl) → OC(Cl)=COc1ccccc1 + chlorocyclopropane (ClC1CC1): ΔH -56.2 kJ/mol
  broken: C-C in OC(=COc1ccccc1)C1CC1 490.0, Cl-Cl in chlorine (ClCl) 242.0
  formed: C-Cl in OC(Cl)=COc1ccccc1 404.4, C-Cl in chlorocyclopropane (ClC1CC1) 383.8